# Reaction energies, calculated (gas phase, 298.15 K, machine-learned potential, ±0.5 kcal/mol)

reaction	type	reaction enthalpy (kcal/mol)
ClC1SCCS1 + Cl (hydrogen chloride) -> C1CSCS1 + ClCl (chlorine)	reverse of the chlorination of a saturated carbon	28.2
ClC1CSCS1 + Cl (hydrogen chloride) -> C1CSCS1 + ClCl (chlorine)	reverse of the chlorination of a saturated carbon	28.6
O=S1CSC(C2CC2)C1 + O (water) -> C1SCC(C2CC2)S1 + OO (hydrogen peroxide)	reverse of the oxidation of the sulfur atom with hydrogen peroxide	52.7
ClC1SCSC1C1CC1 + Cl (hydrogen chloride) -> C1SCC(C2CC2)S1 + ClCl (chlorine)	reverse of the chlorination of a saturated carbon	28.7